Bond strengths of O=CC1CCCC(S)O1, calculated (gas phase, 298.15 K, some bonds left out, ±2 kJ/mol)

| bond | radicals formed | bond dissociation enthalpy (kJ/mol) |
| --- | --- | --- |
| C-H | O=CC1[CH]CCC(S)O1 + [H] | 419.7 |
| C-H | O=CC1CC[CH]C(S)O1 + [H] | 415.5 |
| C-H | O=CC1C[CH]CC(S)O1 + [H] | 415.5 |
| C-H | O=CC1CCC[C](S)O1 + [H] | 395.0 |
| C-H | O=[C]C1CCCC(S)O1 + [H] | 377.9 |
| S-H | O=CC1CCCC([S])O1 + [H] | 366.7 |
| C-C | [CH]=O + SC1CCC[CH]O1 | 337.7 |
| C-S | O=CC1CCC[CH]O1 + [SH] | 305.8 |